## Computed conformers of COc1ccc(CO/C=C/[Si](C)(C)C)cc1 (gas phase, atoms numbered as in the SMILES, hydrogens last, ±0.4 kJ/mol)

conformer: shape, energy above the lowest (kJ/mol)
- 1: C1-O2-C3-C4 180°; C5-C6-C7-O8 -38°; C6-C7-O8-C9 -73°; C7-O8-C9-C10 0°; C9-C10-Si11-C12 -2°, 0.0
- 2: C1-O2-C3-C4 1°; C5-C6-C7-O8 -32°; C6-C7-O8-C9 -73°; C7-O8-C9-C10 2°; C9-C10-Si11-C12 122°, 0.0
- 3: C1-O2-C3-C4 1°; C5-C6-C7-O8 -108°; C6-C7-O8-C9 -178°; C7-O8-C9-C10 -1°; C9-C10-Si11-C12 177°, 5.6